Bonds broken and formed (computed, isolated molecules, 298.15 K, bond dissociation enthalpies in kJ/mol, machine-learned potential, ±2 kJ/mol)

COCC(=O)C=CCCO + Br → COCC(=O)Br + C=CCCO; broken C-C in COCC(=O)C=CCCO 402.0, Br-H in Br 364.7; formed C-Br in COCC(=O)Br 290.1, C-H in C=CCCO 465.8; ΔH 766.7 - 755.9 = 10.8 kJ/mol

COCC(=O)C=CCCl + CCl → COCC(=O)C=CC(C)Cl + Cl; broken C-H in COCC(=O)C=CCCl 334.5, C-Cl in CCl 349.7; formed C-C in COCC(=O)C=CC(C)Cl 297.9, H-Cl in Cl 431.1; ΔH 684.2 - 729.0 = -44.8 kJ/mol